**Vibrations (calculated, gas phase, harmonic)**

**N#Cc1ccc([C@H](Br)CCCO)cc1, C11H12BrNO**

Frequencies (harmonic, cm-1): 35, 39, 56, 90, 107, 132, 142, 168, 201, 269, 275, 286, 336, 376, 406, 457, 486, 502, 550, 564, 642, 679, 718, 754, 817, 829, 854, 862, 906, 924, 976, 991, 995, 1040, 1076, 1107, 1119, 1134, 1191, 1199, 1207, 1221, 1224, 1250, 1286, 1316, 1321, 1337, 1369, 1392, 1400, 1448, 1462, 1480, 1489, 1528, 1546, 1612, 1658, 2280, 3008, 3040, 3044, 3057, 3088, 3095, 3166, 3188, 3198, 3210, 3212, 3854
Zero-point energy: 546 kJ/mol
Entropy at 298.15 K (vibrations below 60 cm^-1 counted as 60): 504.9 J/(mol K)
Rotational constants (GHz): 0.652, 0.313, 0.237

**N#Cc1ccc([C@H](Br)CO)cc1, C9H8BrNO**

Frequencies (harmonic, cm-1): 34, 57, 99, 136, 138, 163, 243, 265, 307, 381, 405, 410, 477, 506, 547, 564, 618, 667, 741, 753, 850, 853, 866, 959, 977, 991, 1040, 1072, 1109, 1131, 1189, 1199, 1214, 1222, 1271, 1286, 1324, 1353, 1394, 1425, 1446, 1499, 1547, 1612, 1660, 2283, 3024, 3090, 3124, 3187, 3193, 3213, 3214, 3798
Zero-point energy: 396 kJ/mol
Entropy at 298.15 K (vibrations below 60 cm^-1 counted as 60): 450.4 J/(mol K)
Rotational constants (GHz): 1.652, 0.305, 0.284

**N#Cc1ccc([C@H](Br)Cc2ccc(Cl)cc2)cc1, C15H11BrClN**

Frequencies (harmonic, cm-1): 17, 28, 41, 50, 68, 113, 123, 140, 168, 193, 261, 272, 298, 374, 389, 405, 415, 416, 459, 494, 529, 550, 566, 639, 643, 662, 685, 714, 738, 765, 817, 830, 842, 847, 853, 866, 958, 967, 976, 982, 991, 1036, 1038, 1048, 1120, 1121, 1130, 1172, 1198, 1199, 1202, 1222, 1227, 1238, 1306, 1315, 1330, 1337, 1343, 1376, 1439, 1445, 1490, 1531, 1547, 1613, 1621, 1647, 1660, 2281, 3059, 3104, 3120, 3172, 3181, 3187, 3188, 3210, 3211, 3212, 3213
Zero-point energy: 570 kJ/mol
Entropy at 298.15 K (vibrations below 60 cm^-1 counted as 60): 549.1 J/(mol K)
Rotational constants (GHz): 0.314, 0.198, 0.130

**N#Cc1ccc(C[C@H](Br)C2CC2)cc1, C12H12BrN**

Frequencies (harmonic, cm-1): 32, 42, 49, 92, 122, 150, 160, 170, 260, 267, 330, 350, 408, 420, 453, 496, 548, 561, 656, 679, 715, 764, 775, 818, 836, 840, 855, 870, 927, 954, 973, 980, 990, 1041, 1057, 1071, 1081, 1124, 1132, 1147, 1183, 1198, 1200, 1219, 1224, 1235, 1259, 1312, 1321, 1342, 1357, 1433, 1444, 1475, 1492, 1517, 1547, 1612, 1660, 2281, 3057, 3085, 3112, 3144, 3149, 3161, 3177, 3184, 3208, 3209, 3231, 3244
Zero-point energy: 547 kJ/mol
Entropy at 298.15 K (vibrations below 60 cm^-1 counted as 60): 489.4 J/(mol K)
Rotational constants (GHz): 1.344, 0.217, 0.202

**N#Cc1ccc(C[C@H](Br)c2ccc(Cl)cc2)cc1, C15H11BrClN**

Frequencies (harmonic, cm-1): 17, 30, 42, 49, 69, 115, 126, 154, 157, 178, 241, 293, 328, 351, 385, 408, 414, 433, 446, 493, 537, 548, 564, 633, 652, 659, 684, 717, 734, 774, 805, 837, 841, 845, 855, 869, 960, 968, 978, 984, 990, 1034, 1041, 1047, 1120, 1121, 1128, 1174, 1198, 1199, 1201, 1218, 1228, 1238, 1304, 1318, 1325, 1336, 1347, 1373, 1440, 1444, 1490, 1531, 1547, 1612, 1621, 1645, 1660, 2281, 3060, 3104, 3120, 3177, 3182, 3183, 3186, 3210, 3211, 3213, 3215
Zero-point energy: 570 kJ/mol
Entropy at 298.15 K (vibrations below 60 cm^-1 counted as 60): 548.7 J/(mol K)
Rotational constants (GHz): 0.292, 0.212, 0.131

**N#Cc1ccc(C[C@H](Br)c2ccncc2)cc1, C14H11BrN2**

Frequencies (harmonic, cm-1): 22, 32, 44, 51, 83, 130, 142, 164, 178, 251, 262, 346, 381, 381, 408, 436, 488, 547, 548, 562, 567, 656, 668, 690, 716, 754, 773, 802, 834, 837, 855, 869, 883, 966, 977, 982, 990, 1004, 1008, 1041, 1048, 1091, 1106, 1127, 1173, 1199, 1200, 1218, 1230, 1238, 1246, 1267, 1317, 1336, 1338, 1354, 1384, 1444, 1446, 1490, 1530, 1547, 1612, 1612, 1645, 1660, 2282, 3061, 3105, 3121, 3174, 3176, 3177, 3186, 3191, 3195, 3209, 3211
Zero-point energy: 564 kJ/mol
Entropy at 298.15 K (vibrations below 60 cm^-1 counted as 60): 521.2 J/(mol K)
Rotational constants (GHz): 0.590, 0.213, 0.170